# Calculated tautomers (gas phase, 298.15 K, from a machine-learned potential, ±0.5 kcal/mol)

tautomer A: tautomer B | ΔH (A to B) (kcal/mol) | ΔG (A to B) (kcal/mol)
O=[N+]([O-])C1C=CC2=CC=CC21: [O-][N+](O)=C1C=CC2=CC=CC21 | 7.3 | 7.3